Car of single atoms of Ca and F, Ca9F16, computed

Start (Å):
Ca -6.39 0.02 -0.01
F -3.66 -0.10 -0.06
Ca -1.06 0.08 0.02
Ca 1.62 0.02 0.06
Ca 4.19 0.09 0.02
F 6.80 0.08 0.07
F 8.90 0.60 -0.05
F 8.95 3.06 0.05
F 6.65 3.58 0.03
Ca 4.29 3.79 -0.03
F 3.10 6.25 -0.03
F 1.01 7.19 -0.02
Ca -1.54 6.96 -0.09
F -3.89 6.50 -0.05
F -4.98 4.31 0.01
F -7.27 3.48 -0.05
F -8.77 2.60 -0.03
F -2.85 -2.56 0.00
F -7.72 -2.66 -0.03
F -6.61 -4.85 -0.03
Ca -4.18 -4.81 0.05
Ca 7.84 -2.72 0.03
F 2.85 -2.70 0.04
Ca 4.18 -4.87 -0.06
F 6.65 -4.83 0.11

Relaxed: Ca9F16
Energy released: 1371 kcal/mol, ±2%


Fish of single atoms of Al and O, Al6O8

Start (Å):
O (5.59, -0.02, -0.01); O (1.95, 1.77, -0.02); Al (0.27, 2.56, 0.00); O (-1.15, 1.71, -0.10); Al (-2.67, 0.39, 0.03); O (-4.21, -0.88, 0.04); Al (-5.47, -1.96, 0.05); O (-5.53, -0.06, -0.01); Al (-5.55, 1.94, 0.00); O (-4.15, 1.01, 0.08); Al (-1.14, -1.64, 0.11); O (0.36, -2.57, 0.10); Al (2.05, -1.76, 0.09); O (3.66, -0.88, -0.04)

Relaxed: Al6O8
Energy released: 527 kcal/mol, ±2%


Ladder of single atoms of Al and O, Al8O9

Start (Å):
O (0.03, -0.01, -0.04); Al (0.00, 1.72, -0.00); O (0.01, 3.59, -0.04); Al (-0.11, 5.20, -0.02); O (-0.07, 6.91, 0.09); Al (0.01, 8.70, 0.08); O (-0.01, 10.38, -0.02); Al (3.70, -0.02, -0.01); O (3.63, 1.72, -0.09); Al (3.57, 3.52, 0.12); O (3.61, 5.18, 0.03); Al (3.75, 6.97, 0.03); O (3.59, 8.74, 0.10); Al (3.61, 10.42, -0.07); O (1.69, 1.94, -0.00); Al (1.90, 5.52, -0.06); O (1.82, 8.93, 0.16)

Relaxed: Al8O9
Energy released: 2509 kJ/mol, ±2%


Spiral of single atoms of O, O29

Start (Å):
O (-0.31, 0.72, 0.05); O (-1.17, 0.01, -0.05); O (-0.97, -1.24, -0.03); O (0.07, -1.68, 0.02); O (1.23, -1.46, -0.03); O (2.11, -0.64, 0.05); O (2.36, 0.42, -0.03); O (1.99, 1.62, 0.07); O (1.10, 2.31, 0.01); O (-0.06, 2.88, 0.02); O (-1.20, 2.75, -0.04); O (-2.19, 2.17, -0.10); O (-2.93, 1.33, -0.01); O (-3.46, 0.31, -0.09); O (-3.56, -0.87, -0.01); O (-3.06, -2.02, -0.07); O (-2.40, -3.11, -0.06); O (-1.26, -3.68, -0.00); O (-0.19, -4.00, -0.11); O (1.07, -3.86, -0.05); O (2.22, -3.62, 0.10); O (3.12, -3.10, -0.06); O (3.94, -2.14, 0.07); O (4.41, -1.13, -0.07); O (4.58, 0.17, -0.02); O (4.48, 1.35, -0.01); O (4.07, 2.51, -0.07); O (3.47, 3.47, 0.01); O (2.67, 4.29, -0.03)

Relaxed: 5 O3 and 7 O2
Energy released: 2523 kcal/mol, ±2%

Relaxed positions (Å):
O (-0.24, 0.25, 0.19); O (-1.36, 0.67, 0.37); O (-1.76, -2.52, 0.43); O (-0.55, -2.87, 0.61); O (0.22, -2.82, -0.40); O (2.64, -0.97, 0.67); O (2.62, -0.67, -0.51); O (3.36, 2.34, 0.59); O (2.16, 2.36, 0.73); O (-0.67, 3.58, 1.04); O (-1.82, 3.91, 0.62); O (-2.11, 3.60, -0.57); O (-4.24, 1.41, 0.66); O (-4.26, 0.90, -0.50); O (-4.15, -0.37, -0.58); O (-4.49, -3.37, -0.99); O (-3.95, -4.43, -0.80); O (-1.80, -6.68, -0.26); O (-1.03, -5.76, -0.19); O (2.03, -5.02, 0.74); O (2.90, -4.16, 0.38); O (3.05, -3.99, -0.87); O (5.66, -1.82, -0.23); O (5.84, -0.64, -0.07); O (6.37, 2.35, -0.07); O (6.16, 3.58, 0.17); O (5.54, 4.24, -0.72); O (2.62, 5.35, -0.52); O (1.42, 5.33, -0.47)

Heated to 2200 K, 1.5 ps at each temperature: 3 O3, 9 O2 and 2 O


Table of single atoms of Al and O, Al10O11

Start (Å):
O -4.04 -2.64 -0.05
O -0.27 -2.72 0.01
Al 1.76 -2.62 -0.01
O 3.64 -2.65 0.01
Al 4.06 -1.20 0.06
O 4.00 0.79 0.07
Al 4.02 2.73 -0.07
O 2.06 2.82 0.11
Al 0.20 2.63 0.10
O -1.79 2.73 -0.08
Al -3.66 2.59 0.04
O -4.02 1.20 -0.01
Al -4.05 -0.70 -0.04
O -4.13 -2.69 -2.12
Al -3.96 -2.70 -4.08
O -4.04 2.71 -1.94
Al -4.02 2.69 -4.13
O 4.10 -2.78 -2.04
Al 4.06 -2.60 -4.02
O 4.15 2.75 -2.05
Al 4.05 2.66 -4.03

Relaxed: Al10O11
Energy released: 932 kcal/mol, ±2%


Table of single atoms of C and N, C18N4

Start (Å):
C -3.11 -2.14 0.03
C -1.66 -2.17 0.01
C -0.13 -2.06 0.04
C 1.33 -2.19 0.01
C 2.91 -2.11 0.06
C 3.19 -0.92 0.01
C 3.19 0.61 0.07
C 3.25 2.15 0.04
C 1.64 2.03 -0.07
C 0.19 2.10 -0.01
C -1.37 2.07 0.13
C -2.86 2.05 -0.00
C -3.20 1.01 -0.04
C -3.08 -0.56 -0.06
N -3.34 -2.01 -1.52
N -3.24 -2.15 -3.20
C -3.20 2.06 -1.65
C -3.17 2.17 -3.27
N 3.15 -2.15 -1.48
N 3.10 -2.10 -3.14
C 3.08 2.02 -1.59
C 3.13 2.06 -3.12

Relaxed: C18 and 2 N2 (nitrogen)
Energy released: 4201 kJ/mol, ±2%